**Conformers, calculated (gas phase, atoms numbered as in the SMILES, hydrogens last, from a machine-learned potential, ±0.1 kcal/mol)**

CN(C)c1cccc(N[C@]2(N(C)C)NCCc3ncsc32)c1:

conformer: shape | energy above the lowest (kcal/mol)
1: C1-N2-C4-C5 163°; C7-C8-N9-C10 143°; C8-N9-C10-N11 77°; N9-C10-N11-C12 42° | 0.00
2: C1-N2-C4-C5 -163°; C7-C8-N9-C10 -40°; C8-N9-C10-N11 77°; N9-C10-N11-C12 42° | 0.75
3: C1-N2-C4-C5 161°; C7-C8-N9-C10 -138°; C8-N9-C10-N11 -68°; N9-C10-N11-C12 -180° | 1.52
4: C1-N2-C4-C5 162°; C7-C8-N9-C10 -96°; C8-N9-C10-N11 177°; N9-C10-N11-C12 174° | 2.83
5: C1-N2-C4-C5 161°; C7-C8-N9-C10 -170°; C8-N9-C10-N11 -54°; N9-C10-N11-C12 -48° | 3.91

CC(=O)N[C@H]1C(=O)N[C@H]1C:

1: C1-C2-N4-C5 -174°; C2-N4-C5-C6 -178° | 0.00
2: C1-C2-N4-C5 -174°; C2-N4-C5-C6 -179° | 0.17
3: C1-C2-N4-C5 168°; C2-N4-C5-C6 -30° | 3.01
4: C1-C2-N4-C5 1°; C2-N4-C5-C6 172° | 3.92

CC(=O)N[C@H]1C(=O)N[C@@H]1C:

1: C1-C2-N4-C5 -176°; C2-N4-C5-C6 -167° | 0.00
2: C1-C2-N4-C5 170°; C2-N4-C5-C6 -43° | 1.57
3: C1-C2-N4-C5 174°; C2-N4-C5-C6 -44° | 1.69
4: C1-C2-N4-C5 8°; C2-N4-C5-C6 177° | 4.54

Cl[C@H]1C=CCCC1:

1: differs in other angles | 0.00
2: differs in other angles | 0.50

CC(=O)NCNS(=O)(=O)CC(N)=O:

1: C1-C2-N4-C5 -177°; C2-N4-C5-N6 62°; N4-C5-N6-S7 91°; C5-N6-S7-O8 -176°; N6-S7-C10-C11 74°; hydrogen bond N4-H···O13 2.02 Å; hydrogen bond N12-H···O9 2.16 Å | 0.00
2: C1-C2-N4-C5 -173°; C2-N4-C5-N6 65°; N4-C5-N6-S7 70°; C5-N6-S7-O8 -134°; N6-S7-C10-C11 -57°; hydrogen bond N12-H···O9 2.11 Å | 2.07
3: C1-C2-N4-C5 178°; C2-N4-C5-N6 -61°; N4-C5-N6-S7 -70°; C5-N6-S7-O8 -164°; N6-S7-C10-C11 -179°; hydrogen bond N12-H···O8 2.11 Å | 2.85
4: C1-C2-N4-C5 -178°; C2-N4-C5-N6 -63°; N4-C5-N6-S7 -76°; C5-N6-S7-O8 -36°; N6-S7-C10-C11 -178°; hydrogen bond N12-H···O8 2.09 Å | 3.85

NC[C@]1(O)C[C@H](OCCCl)C[C@H]1CCc1cnc(S(N)(=O)=O)s1:

1: H24-N1-C2-C3 -161°; N1-C2-C3-O4 53°; C2-C3-O4-H28 -40°; C5-C6-O7-C8 164°; C6-O7-C8-C9 -115°; hydrogen bond O4-H···N1 2.15 Å | 0.00
2: H24-N1-C2-C3 -162°; N1-C2-C3-O4 55°; C2-C3-O4-H28 -40°; C5-C6-O7-C8 165°; C6-O7-C8-C9 -174°; hydrogen bond O4-H···N1 2.17 Å | 0.69
3: H24-N1-C2-C3 82°; N1-C2-C3-O4 52°; C2-C3-O4-H28 -39°; C5-C6-O7-C8 70°; C6-O7-C8-C9 -105°; hydrogen bond O4-H···N1 2.14 Å | 0.75
4: H24-N1-C2-C3 -158°; N1-C2-C3-O4 52°; C2-C3-O4-H28 -39°; C5-C6-O7-C8 70°; C6-O7-C8-C9 82°; hydrogen bond O4-H···N1 2.13 Å | 0.83
5: H24-N1-C2-C3 -167°; N1-C2-C3-O4 178°; C2-C3-O4-H28 55°; C5-C6-O7-C8 120°; C6-O7-C8-C9 111° | 1.47